## Calculated bond lengths and angles (gas phase, atoms numbered as in the SMILES, hydrogens last)

### CC(=O)C/N=C/C(C)C

bond,length (Å)
C1-C2,1.502
C2=O3,1.210
C2-C4,1.521
C4-N5,1.448
N5=C6,1.268
C6-C7,1.499
C7-C8,1.529
C7-C9,1.519

angle,value (degrees)
C1-C2-O3,122.7
C1-C2-C4,117.6
O3-C2-C4,119.7
C2-C4-N5,112.4
C4-N5-C6,116.8
N5-C6-C7,123.1
C6-C7-C8,109.0
C6-C7-C9,112.8
C8-C7-C9,111.7

### N[C@@H](C(=O)O)C(=O)NCCF

bond,length (Å)
N1-C2,1.448
C2-C3,1.539
C3=O4,1.201
C3-O5,1.325
C2-C6,1.528
C6=O7,1.235
C6-N8,1.330
N8-C9,1.446
C9-C10,1.508
C10-F11,1.388

angle,value (degrees)
N1-C2-C3,111.2
N1-C2-C6,113.2
C3-C2-C6,109.9
C2-C3-O4,121.2
C2-C3-O5,115.6
O4-C3-O5,123.2
C2-C6-O7,120.2
C2-C6-N8,115.5
O7-C6-N8,124.3
C6-N8-C9,121.8
N8-C9-C10,111.9
C9-C10-F11,109.2

### CCCC(=O)/C=C\CO

bond,length (Å)
C1-C2,1.523
C2-C3,1.519
C3-C4,1.512
C4=O5,1.221
C4-C6,1.480
C6=C7,1.341
C7-C8,1.509
C8-O9,1.412

angle,value (degrees)
C1-C2-C3,112.4
C2-C3-C4,114.1
C3-C4-O5,121.6
C3-C4-C6,115.7
O5-C4-C6,122.7
C4-C6-C7,124.7
C6-C7-C8,125.9
C7-C8-O9,112.8

### CC(C)C[C@@H](N)CC1CC1

bond,length (Å)
C1-C2,1.525
C2-C3,1.524
C2-C4,1.528
C4-C5,1.522
C5-N6,1.464
C5-C7,1.523
C7-C8,1.507
C8-C9,1.506
C9-C10,1.504
C10-C8,1.501

angle,value (degrees)
C1-C2-C3,110.2
C1-C2-C4,112.1
C3-C2-C4,109.8
C2-C4-C5,115.8
C4-C5-N6,109.6
C4-C5-C7,110.3
N6-C5-C7,109.1
C5-C7-C8,113.7
C7-C8-C9,120.1
C7-C8-C10,119.3
C9-C8-C10,60.0
C8-C9-C10,59.8
C9-C10-C8,60.2

### C=Cc1ccc2nc(C(C)=O)[nH]c2c1

bond,length (Å)
C1=C2,1.337
C2-C3,1.468
C3:C4,1.419
C4:C5,1.377
C5:C6,1.401
C6:N7,1.379
N7:C8,1.314
C8-C9,1.478
C9-C10,1.497
C9=O11,1.217
C8:N12,1.365
N12:C13,1.371
C13:C14,1.394
C14:C3,1.390
C13:C6,1.406

angle,value (degrees)
C1-C2-C3,126.8
C2-C3-C4,121.9
C2-C3-C14,118.1
C4-C3-C14,120.0
C3-C4-C5,122.3
C4-C5-C6,118.0
C5-C6-N7,129.8
C5-C6-C13,119.7
N7-C6-C13,110.5
C6-N7-C8,104.3
N7-C8-C9,126.4
N7-C8-N12,113.6
C9-C8-N12,120.0
C8-C9-C10,117.2

### CCO[C@@]12CCCC[C@@H]1[C@H]1O[C@@H](OC)[C@@]1(OC(F)(F)F)C2

bond,length (Å)
C1-C2,1.511
C2-O3,1.414
O3-C4,1.425
C4-C5,1.532
C5-C6,1.524
C6-C7,1.521
C7-C8,1.520
C8-C9,1.532
C9-C10,1.520
C10-O11,1.445
O11-C12,1.437
C12-O13,1.375
O13-C14,1.420
C12-C15,1.528
C15-O16,1.434
O16-C17,1.336
C17-F18,1.338
C17-F19,1.340
C17-F20,1.322
C15-C21,1.521
C9-C4,1.544
C15-C10,1.550
C21-C4,1.542

angle,value (degrees)
C1-C2-O3,106.9
C2-O3-C4,117.4
O3-C4-C5,109.5
O3-C4-C9,104.0
O3-C4-C21,112.5
C5-C4-C9,114.0
C5-C4-C21,112.8
C9-C4-C21,103.6
C4-C5-C6,114.5
C5-C6-C7,110.4
C6-C7-C8,109.4
C7-C8-C9,112.8
C8-C9-C10,107.5
C8-C9-C4,113.4